# Conformers (computed, gas phase, atoms numbered as in the SMILES, hydrogens last, machine-learned potential, ±0.4 kJ/mol)

## CCOc1c(F)nc(C)nc1C(F)(F)F

conformer: shape | relative energy (kJ/mol)
1: C1-C2-O3-C4 178°; C2-O3-C4-C5 -71°; N10-C11-C12-F13 125° | 0.00
2: C1-C2-O3-C4 179°; C2-O3-C4-C5 -73°; N10-C11-C12-F13 4° | 0.50
3: C1-C2-O3-C4 -179°; C2-O3-C4-C5 -73°; N10-C11-C12-F13 126° | 0.70
4: C1-C2-O3-C4 89°; C2-O3-C4-C5 -9°; N10-C11-C12-F13 -1° | 8.99

## CCOc1c(N(C)C)c(S(N)(=O)=O)nc2c(C)c(SC)nnc12

1: C1-C2-O3-C4 -56°; C2-O3-C4-C5 149°; C4-C5-N6-C7 72°; C5-C9-S10-N11 180°; C9-S10-N11-H35 -64° | 0.00
2: C1-C2-O3-C4 126°; C2-O3-C4-C5 135°; C4-C5-N6-C7 73°; C5-C9-S10-N11 180°; C9-S10-N11-H35 -64° | 1.40
3: C1-C2-O3-C4 -154°; C2-O3-C4-C5 149°; C4-C5-N6-C7 59°; C5-C9-S10-N11 58°; C9-S10-N11-H35 -89° | 3.40
4: C1-C2-O3-C4 130°; C2-O3-C4-C5 133°; C4-C5-N6-C7 76°; C5-C9-S10-N11 -57°; C9-S10-N11-H35 89° | 5.17
5: C1-C2-O3-C4 179°; C2-O3-C4-C5 109°; C4-C5-N6-C7 72°; C5-C9-S10-N11 156°; C9-S10-N11-H35 -68° | 13.70

## CCOc1c(N)cc(C(=O)Nc2cnccc2[N+](=O)[O-])cc1SC

1: C1-C2-O3-C4 -177°; C2-O3-C4-C5 -89°; C4-C5-N6-H30 -27°; C7-C8-C9-O10 17°; C8-C9-N11-C12 -178°; hydrogen bond N11-H···O20 1.83 Å | 0.00
2: C1-C2-O3-C4 178°; C2-O3-C4-C5 94°; C4-C5-N6-H30 26°; C7-C8-C9-O10 15°; C8-C9-N11-C12 -177°; hydrogen bond N11-H···O20 1.85 Å | 4.97
3: C1-C2-O3-C4 -179°; C2-O3-C4-C5 -93°; C4-C5-N6-H30 -27°; C7-C8-C9-O10 -161°; C8-C9-N11-C12 -178°; hydrogen bond N11-H···O19 1.84 Å | 7.61
4: C1-C2-O3-C4 -73°; C2-O3-C4-C5 109°; C4-C5-N6-H30 155°; C7-C8-C9-O10 18°; C8-C9-N11-C12 -179°; hydrogen bond N11-H···O19 1.85 Å | 8.52
5: C1-C2-O3-C4 -75°; C2-O3-C4-C5 108°; C4-C5-N6-H30 155°; C7-C8-C9-O10 163°; C8-C9-N11-C12 177°; hydrogen bond N11-H···O19 1.83 Å | 11.63